Distorted molecules: calculated positions (Å) and forces (eV/Å, ±0.009); atoms in the order of the SMILES, hydrogens last

C/N=C\CCN

Energy above the relaxed shape: 2.46 eV

atom  x (Å)  y (Å)  z (Å)  Fx (eV/Å)  Fy (eV/Å)  Fz (eV/Å)
C1    -2.10  -0.86  -0.26  2.45       -0.18      -1.12
N2    -1.22  -0.22  -1.30  -13.24     -0.92      -0.53
C3    -0.07  -0.18  -1.28  12.49      1.34       0.69
C4    0.87   -0.59  -0.13  0.15       -1.90      -0.12
C5    1.50   0.61   0.61   0.91       -1.76      -1.64
N6    0.39   1.32   1.13   1.49       -7.98      3.27
H7    -1.87  -0.38  0.66   -0.32      0.18       0.77
H8    -1.77  -1.91  -0.22  -0.35      0.09       0.25
H9    -3.12  -0.82  -0.55  -0.50      0.28       -0.16
H10   0.46   0.32   -2.16  -0.24      -0.48      0.82
H11   1.64   -1.24  -0.58  -0.09      0.35       0.17
H12   0.30   -1.28  0.57   0.84       1.24       -0.64
H13   2.21   0.24   1.49   -1.41      0.84       -1.86
H14   2.09   1.26   -0.15  -0.38      -1.14      1.11
H15   0.84   1.97   1.51   3.43       7.15       4.88
H16   -0.18  1.71   0.58   -5.22      2.90       -5.89

O=C(O)CC(=O)OCO

Energy above the relaxed shape: 0.66 eV

atom  x (Å)  y (Å)  z (Å)  Fx (eV/Å)  Fy (eV/Å)  Fz (eV/Å)
O1    -0.05  -0.09  -2.32  -1.78      -1.83      1.76
C2    -0.97  -0.68  -1.73  1.23       2.37       -2.64
O3    -2.13  -0.95  -2.36  -0.14      -0.53      -0.31
C4    -1.09  -1.04  -0.31  2.39       0.93       2.09
C5    0.15   -0.49  0.47   -0.52      2.23       -0.45
O6    1.12   -1.11  0.83   -0.30      -0.15      -0.06
O7    0.00   0.87   0.66   1.10       -0.98      0.15
C8    1.24   1.54   1.25   -2.32      1.96       -2.83
O9    1.38   1.19   2.51   0.34       0.41       1.35
H10   -2.01  -0.78  -3.31  0.11       0.16       0.33
H11   -0.96  -2.08  -0.13  -0.82      -0.85      -0.19
H12   -1.94  -0.56  0.17   -0.20      -0.53      -0.34
H13   2.04   1.26   0.54   -0.26      0.21       0.63
H14   0.95   2.66   1.17   0.69       -2.17      0.08
H15   1.80   0.34   2.48   0.47       -1.23      0.42

C=C[C@H](OC(F)(F)F)S/C=C/C(=C)C

Energy above the relaxed shape: 0.48 eV

atom  x (Å)  y (Å)  z (Å)  Fx (eV/Å)  Fy (eV/Å)  Fz (eV/Å)
C1    -1.36  0.44   2.37   -2.34      2.53       -0.47
C2    -1.88  -0.27  1.38   -0.50      -0.27      -0.59
C3    -1.30  -1.59  0.94   -0.98      0.84       -0.07
O4    -0.19  -1.86  1.75   1.27       0.19       0.39
C5    -0.03  -3.11  2.16   -1.60      -1.61      -1.22
F6    -0.03  -4.00  1.12   0.14       0.53       0.23
F7    -1.07  -3.51  2.91   0.26       0.12       0.34
F8    1.07   -3.28  2.81   0.75       0.39       0.66
S9    -0.91  -1.59  -0.82  -0.25      -0.40      -0.29
C10   0.06   -0.17  -0.90  1.76       0.20       1.80
C11   0.12   0.63   -1.96  -0.76      0.61       -1.03
C12   0.98   1.79   -2.15  1.13       0.94       -0.65
C13   0.94   2.51   -3.32  0.42       -0.48      1.53
C14   2.00   2.15   -1.08  -1.72      -3.87      0.98
H15   -1.84  1.43   2.63   0.57       -1.31      -0.30
H16   -0.53  0.19   2.93   1.65       -0.72      0.96
H17   -2.78  0.06   0.83   0.77       -0.26      0.38
H18   -2.06  -2.35  1.06   -0.06      -0.37      -0.05
H19   0.80   -0.02  -0.06  -0.97      -0.21      -0.87
H20   -0.60  0.45   -2.75  0.11       0.02       -0.06
H21   0.25   2.25   -4.09  -0.27      -0.03      -0.44
H22   1.63   3.34   -3.45  -0.35      -0.24      -0.07
H23   2.59   2.96   -1.32  1.06       1.86       -0.42
H24   1.44   2.25   -0.12  0.46       0.50       -0.40
H25   2.66   1.25   -0.88  -0.53      1.05       -0.36

C[S@](=O)/C=C/C=C/S(C)(=O)=O

Energy above the relaxed shape: 1.70 eV

atom  x (Å)  y (Å)  z (Å)  Fx (eV/Å)  Fy (eV/Å)  Fz (eV/Å)
C1    -3.12  -2.54  -0.92  -6.50      -2.98      2.90
S2    -2.59  -2.41  0.73   1.12       0.54       0.30
O3    -3.29  -1.30  1.41   -0.02      -0.29      -0.31
C4    -1.09  -1.74  0.04   0.76       0.29       0.90
C5    -0.74  -0.48  0.34   0.12       0.01       -0.04
C6    0.49   0.11   -0.13  -0.11      0.07       -0.09
C7    0.83   1.38   0.13   0.06       0.01       -0.01
S8    2.31   2.05   -0.54  -0.02      -0.06      0.05
C9    3.30   2.35   0.89   0.03       0.00       -0.01
O10   1.99   3.31   -1.13  -0.01      0.03       -0.01
O11   2.95   1.03   -1.31  0.00       0.01       0.00
H12   -2.82  -3.36  -1.46  1.54       -1.53      -1.52
H13   -4.38  -3.10  -0.63  3.09       1.39       -0.77
H14   -3.52  -1.70  -1.34  -0.06      2.54       -1.41
H15   -0.48  -2.41  -0.54  -0.02      -0.02      0.01
H16   -1.42  0.10   0.95   0.05       -0.01      0.04
H17   1.17   -0.49  -0.72  0.00       0.00       0.00
H18   0.21   2.07   0.69   0.00       0.00       -0.01
H19   2.76   3.03   1.55   0.00       0.00       0.00
H20   3.52   1.41   1.38   -0.01      0.01       -0.01
H21   4.21   2.82   0.53   0.00       0.00       0.01

C#CCC/N=C(\Cc1ccc(N)cc1)OC

Energy above the relaxed shape: 2.84 eV

atom  x (Å)  y (Å)  z (Å)  Fx (eV/Å)  Fy (eV/Å)  Fz (eV/Å)
C1    -2.94  0.73   -2.88  0.02       0.01       0.01
C2    -2.09  1.07   -2.09  0.00       -0.01      0.00
C3    -1.10  1.46   -1.09  -0.02      0.01       0.01
C4    -1.68  1.41   0.32   0.01       -0.02      -0.02
N5    -0.68  1.85   1.28   0.00       0.01       0.00
C6    -0.09  0.99   1.99   0.00       -0.03      -0.01
C7    -0.26  -0.51  2.02   -0.21      -0.04      0.02
C8    0.28   -1.14  0.76   -0.86      0.45       1.25
C9    -0.52  -1.91  -0.07  -0.23      -0.04      0.06
C10   -0.03  -2.45  -1.26  -1.14      -0.76      -0.62
C11   1.29   -2.23  -1.64  -5.29      -3.62      -3.30
N12   1.81   -2.81  -2.80  0.56       0.38       0.45
C13   1.80   -1.52  -0.72  14.14      1.93       -4.51
C14   1.61   -0.94  0.38   -3.81      2.39       6.13
O15   0.88   1.37   2.86   0.00       -0.01      -0.01
C16   1.16   2.77   2.89   0.01       0.05       0.03
H17   -3.68  0.44   -3.59  -0.01      0.00       -0.01
H18   -0.74  2.47   -1.30  0.01       -0.01      0.00
H19   -0.24  0.79   -1.15  0.00       0.00       0.00
H20   -2.06  0.41   0.51   -0.01      0.01       0.00
H21   -2.53  2.10   0.38   0.00       0.00       0.00
H22   -1.32  -0.75  2.12   -0.01      0.02       0.04
H23   0.25   -0.89  2.90   0.02       -0.01      0.00
H24   -1.56  -2.08  0.19   0.05       0.01       -0.01
H25   -0.68  -3.04  -1.89  -0.20      -0.03      0.06
H26   2.60   -2.32  -3.19  0.08       0.04       0.07
H27   1.12   -3.01  -3.50  -0.10      0.07       0.09
H28   3.14   -1.30  -1.07  -3.24      -0.59      0.75
H29   2.26   -0.34  1.01   0.25       -0.20      -0.46
H30   1.95   2.88   3.62   -0.01      0.00       -0.01
H31   0.27   3.33   3.18   0.02       -0.02      -0.01
H32   1.48   3.11   1.91   0.00       -0.01      0.00

CS(=O)(=O)C[C@](O)(C#N)C(F)F

Energy above the relaxed shape: 4.16 eV

atom  x (Å)  y (Å)  z (Å)  Fx (eV/Å)  Fy (eV/Å)  Fz (eV/Å)
C1    0.60   -2.45  -0.36  -3.43      1.09       -2.64
S2    -0.23  -1.51  0.94   -1.61      -1.08      -1.67
O3    -1.76  -1.44  0.61   4.79       -0.40      1.56
O4    0.38   -1.98  2.20   -1.73      0.75       -1.59
C5    0.42   0.12   0.67   -3.34      1.34       5.16
C6    -0.39  1.13   -0.19  -0.17      -1.77      4.08
O7    -1.78  1.20   0.18   2.40       2.31       -0.61
C8    -0.18  0.59   -1.41  -1.26      -6.40      -16.38
N9    -0.28  0.02   -2.65  1.07       4.90       10.82
C10   0.27   2.43   -0.14  -0.78      3.94       0.69
F11   0.17   2.97   1.14   0.89       -0.89      -1.17
F12   1.62   2.43   -0.56  -2.90      0.01       0.76
H13   0.13   -3.44  -0.30  0.30       -0.02      -0.09
H14   0.34   -1.97  -1.47  0.55       -1.15      3.02
H15   1.62   -2.45  -0.19  1.66       -0.04      0.48
H16   1.45   0.12   0.58   1.82       -0.12      -0.52
H17   0.18   0.44   1.81   0.80       -0.11      -2.24
H18   -1.96  0.29   0.25   -1.21      -2.10      0.38
H19   -0.50  3.08   -0.71  2.15       -0.25      -0.03